Computed positions (Å) and forces (eV/Å, ±0.009), one bond to hydrogen stretched or pressed. Atoms in the order of the SMILES, hydrogens last

molecule                        bond    relaxed length (Å)  length (Å)  force on H, away from its neighbour (eV/Å)  energy above the relaxed shape (eV)
CC(C)C[C@H](O)[C@H](O)C(F)(F)F  C1–H14  1.090               1.001       3.768                                       0.153

## CC(C)C[C@H](O)[C@H](O)C(F)(F)F

25
positions, forces
C 0.358 2.814 0.615 3.138 -0.889 1.384
C 0.862 1.498 0.035 0.090 -0.010 0.036
C 2.216 1.140 0.635 0.001 -0.005 -0.036
C -0.185 0.407 0.269 0.017 0.034 0.026
C 0.168 -0.932 -0.351 -0.001 -0.007 0.012
O 0.296 -0.856 -1.768 -0.034 0.007 -0.018
C -0.754 -2.104 0.015 -0.006 -0.016 -0.035
O -0.387 -3.236 -0.724 0.000 0.009 -0.005
C -2.241 -1.828 -0.189 0.003 -0.013 0.012
F -2.497 -1.302 -1.404 -0.005 0.005 0.005
F -2.704 -0.960 0.719 0.000 0.007 -0.005
F -2.963 -2.936 -0.081 0.000 0.002 -0.006
H 0.232 2.732 1.696 0.061 -0.019 0.043
H -0.525 3.073 0.220 -3.325 0.954 -1.495
H 1.064 3.621 0.422 0.059 -0.025 0.038
H 0.988 1.620 -1.044 -0.007 -0.002 0.009
H 2.662 0.267 0.160 0.005 -0.012 0.005
H 2.121 0.937 1.704 -0.007 -0.003 0.010
H 2.915 1.967 0.516 -0.007 0.001 0.003
H -0.326 0.272 1.346 -0.001 -0.003 -0.020
H -1.144 0.748 -0.127 -0.016 -0.008 0.003
H 1.155 -1.246 -0.011 0.000 0.002 0.003
H -0.515 -0.475 -2.119 0.027 -0.006 0.005
H -0.642 -2.336 1.075 0.004 -0.001 0.011
H -0.076 -2.905 -1.576 0.001 0.001 0.015